Distorted molecules, calculated positions (Å) and forces (kJ/mol/Å, ±0.9). Atoms in the order of the SMILES, hydrogens last

# O=C(O)Cc1ccnc(C(F)(F)F)n1

Energy above the relaxed shape: 472.1 kJ/mol

O1: at (-2.780, 1.173, -0.035); force (-180.8, 315.1, 504.4)
C2: at (-2.578, 0.547, -0.954); force (254.2, -350.0, -668.3)
O3: at (-3.496, 0.068, -1.884); force (-74.0, 52.7, 116.6)
C4: at (-1.112, 0.186, -1.491); force (-157.2, -343.4, 453.5)
C5: at (-0.081, 0.318, -0.317); force (-343.5, 240.3, -148.2)
C6: at (-0.008, 1.473, 0.451); force (406.1, -342.5, 92.2)
C7: at (1.131, 1.347, 1.362); force (-757.1, 994.6, -126.9)
N8: at (1.801, 0.407, 1.610); force (638.5, -873.5, 230.0)
C9: at (1.561, -0.723, 0.954); force (-203.1, 75.5, -395.7)
C10: at (2.493, -1.950, 0.921); force (-1394.8, 332.1, 1372.5)
F11: at (1.907, -3.021, 0.695); force (-402.7, -450.7, -34.5)
F12: at (2.963, -1.948, 2.240); force (-67.1, -57.2, 151.4)
F13: at (3.412, -1.938, 0.352); force (1865.7, 207.7, -1343.0)
N14: at (0.627, -0.714, -0.060); force (298.9, -356.7, 160.8)
H15: at (-4.427, 0.300, -1.604); force (148.7, -20.2, -19.4)
H16: at (-0.861, 0.765, -2.251); force (85.8, 276.3, -326.4)
H17: at (-1.125, -0.871, -1.861); force (7.3, 87.0, 41.6)
H18: at (-0.483, 2.360, 0.330); force (-143.5, 211.7, -34.6)
H19: at (1.283, 2.239, 1.983); force (18.6, 1.2, -25.7)

# COc1ccc(/C=C/C=N/C(C)C)cc1

Energy above the relaxed shape: 96.3 kJ/mol

C1: at (-0.638, -0.569, 6.542); force (-0.1, 0.6, -1.1)
O2: at (-0.632, 0.491, 5.605); force (0.2, -1.4, 0.9)
C3: at (-0.476, 0.156, 4.300); force (0.1, -1.3, -0.9)
C4: at (-0.468, 1.224, 3.395); force (-0.7, 0.7, 1.8)
C5: at (-0.314, 0.991, 2.045); force (-0.8, 1.8, -0.7)
C6: at (-0.163, -0.313, 1.546); force (1.3, -1.4, -2.8)
C7: at (0.012, -0.609, 0.127); force (-0.4, 2.3, 1.7)
C8: at (0.056, 0.274, -0.886); force (0.0, -0.4, 0.0)
C9: at (0.245, -0.158, -2.258); force (0.9, -3.6, 0.1)
N10: at (0.297, 0.672, -3.224); force (9.7, 11.0, -2.4)
C11: at (0.490, 0.128, -4.559); force (-4.6, -21.6, -32.5)
C12: at (-0.711, 0.501, -5.414); force (-3.8, 0.6, -0.3)
C13: at (1.776, 0.699, -5.137); force (45.2, -117.9, -316.5)
C14: at (-0.175, -1.362, 2.462); force (-0.7, 0.7, 4.1)
C15: at (-0.330, -1.145, 3.831); force (0.7, 2.1, -3.8)
H16: at (-1.463, -1.257, 6.352); force (0.0, 0.3, 0.2)
H17: at (0.305, -1.119, 6.520); force (-0.1, 0.4, 0.0)
H18: at (-0.767, -0.108, 7.514); force (-0.2, 0.2, 0.3)
H19: at (-0.586, 2.226, 3.781); force (0.3, -0.9, -0.6)
H20: at (-0.313, 1.834, 1.367); force (0.4, -1.2, 0.2)
H21: at (0.120, -1.661, -0.116); force (-0.1, -1.7, -0.6)
H22: at (-0.042, 1.340, -0.731); force (0.0, 1.3, 0.3)
H23: at (0.343, -1.239, -2.425); force (0.0, 0.0, 0.0)
H24: at (0.572, -0.968, -4.516); force (0.6, 1.7, -0.1)
H25: at (-0.815, 1.585, -5.453); force (0.4, -0.9, 0.2)
H26: at (-1.628, 0.085, -4.999); force (0.0, 0.8, 1.9)
H27: at (-0.588, 0.125, -6.429); force (2.2, 0.0, 1.1)
H28: at (2.633, 0.425, -4.525); force (8.0, -12.7, -24.4)
H29: at (1.985, 0.214, -6.453); force (-61.8, 149.0, 401.1)
H30: at (1.714, 1.787, -5.170); force (3.5, -7.4, -27.7)
H31: at (-0.060, -2.376, 2.104); force (0.2, -0.2, -0.6)
H32: at (-0.332, -1.988, 4.503); force (-0.3, -0.8, 1.2)